Vibrations of C=CCO/C=C/c1ccc(F)cc1, C11H11FO (calculated, isolated molecules, harmonic)

Frequencies (harmonic, cm-1): 37, 39, 68, 94, 165, 182, 204, 224, 293, 362, 398, 422, 424, 477, 528, 554, 575, 646, 654, 724, 813, 816, 827, 856, 892, 942, 948, 953, 961, 973, 988, 1014, 1033, 1054, 1112, 1123, 1178, 1201, 1264, 1273, 1275, 1305, 1322, 1323, 1343, 1369, 1421, 1445, 1456, 1508, 1552, 1635, 1658, 1692, 1707, 2996, 3030, 3160, 3171, 3182, 3190, 3194, 3204, 3216, 3216, 3260
Zero-point energy: 5.215 eV
Entropy at 298.15 K (vibrations below 60 cm^-1 counted as 60): 458.4 J/(mol K)
Rotational constants (GHz): 3.896, 0.252, 0.238